Conformers (computed, gas phase, atoms numbered as in the SMILES, hydrogens last, from a machine-learned potential, ±0.1 kcal/mol)

**N#CC/C=C\C(=O)OCCO**

{"conformer": "1", "shape": "C2-C3-C4-C5 75°; C4-C5-C6-O7 169°; C5-C6-O8-C9 -175°; C6-O8-C9-C10 164°; O8-C9-C10-O11 -71°; hydrogen bond O11-H···N1 2.11 Å", "relative_energy_kcal_per_mol": 0.00}
{"conformer": "2", "shape": "C2-C3-C4-C5 153°; C4-C5-C6-O7 8°; C5-C6-O8-C9 180°; C6-O8-C9-C10 -179°; O8-C9-C10-O11 64°", "relative_energy_kcal_per_mol": 0.31}
{"conformer": "3", "shape": "C2-C3-C4-C5 145°; C4-C5-C6-O7 10°; C5-C6-O8-C9 180°; C6-O8-C9-C10 -178°; O8-C9-C10-O11 64°", "relative_energy_kcal_per_mol": 0.35}
{"conformer": "4", "shape": "C2-C3-C4-C5 149°; C4-C5-C6-O7 7°; C5-C6-O8-C9 -176°; C6-O8-C9-C10 -71°; O8-C9-C10-O11 96°; hydrogen bond O11-H···O7 1.94 Å", "relative_energy_kcal_per_mol": 0.39}
{"conformer": "5", "shape": "C2-C3-C4-C5 145°; C4-C5-C6-O7 9°; C5-C6-O8-C9 175°; C6-O8-C9-C10 74°; O8-C9-C10-O11 -93°; hydrogen bond O11-H···O7 1.93 Å", "relative_energy_kcal_per_mol": 0.40}

**CN(C)C/C=N/CN(C)C**

{"conformer": "1", "shape": "C1-N2-C4-C5 170°; N2-C4-C5-N6 132°; C5-N6-C7-N8 127°; N6-C7-N8-C9 -61°", "relative_energy_kcal_per_mol": 0.00}
{"conformer": "2", "shape": "C1-N2-C4-C5 69°; N2-C4-C5-N6 -131°; C5-N6-C7-N8 -129°; N6-C7-N8-C9 174°", "relative_energy_kcal_per_mol": 1.33}
{"conformer": "3", "shape": "C1-N2-C4-C5 66°; N2-C4-C5-N6 117°; C5-N6-C7-N8 125°; N6-C7-N8-C9 -63°", "relative_energy_kcal_per_mol": 2.00}
{"conformer": "4", "shape": "C1-N2-C4-C5 76°; N2-C4-C5-N6 136°; C5-N6-C7-N8 -127°; N6-C7-N8-C9 -64°", "relative_energy_kcal_per_mol": 2.30}

**CN(C)C/C=N\CN(C)C**

{"conformer": "1", "shape": "C1-N2-C4-C5 -167°; N2-C4-C5-N6 -168°; C5-N6-C7-N8 -178°; N6-C7-N8-C9 62°", "relative_energy_kcal_per_mol": 0.00}
{"conformer": "2", "shape": "C1-N2-C4-C5 -69°; N2-C4-C5-N6 149°; C5-N6-C7-N8 65°; N6-C7-N8-C9 65°", "relative_energy_kcal_per_mol": 1.02}
{"conformer": "3", "shape": "C1-N2-C4-C5 64°; N2-C4-C5-N6 69°; C5-N6-C7-N8 -180°; N6-C7-N8-C9 64°", "relative_energy_kcal_per_mol": 1.20}
{"conformer": "4", "shape": "C1-N2-C4-C5 175°; N2-C4-C5-N6 -73°; C5-N6-C7-N8 153°; N6-C7-N8-C9 -64°", "relative_energy_kcal_per_mol": 1.41}
{"conformer": "5", "shape": "C1-N2-C4-C5 -168°; N2-C4-C5-N6 -139°; C5-N6-C7-N8 75°; N6-C7-N8-C9 -175°", "relative_energy_kcal_per_mol": 1.65}